Acidities (computed, isolated molecules, 298.15 K, machine-learned potential, ±2 kJ/mol)

**CC(=O)C=CC=NC#N**

ion formed	atom	deprotonation enthalpy (kJ/mol)
[CH2-]C(=O)C=CC=NC#N	C	1432

**CC(=O)CC=CC=N**

ion formed	atom	deprotonation enthalpy (kJ/mol)
CC(=O)[CH-]C=CC=N	C	1417
[CH2-]C(=O)CC=CC=N	C	1503

**CC(=O)OC=CC=N**

ion formed	atom	deprotonation enthalpy (kJ/mol)
[CH2-]C(=O)OC=CC=N	C	1474

**CC(=O)OC=CC=NF**

ion formed	atom	deprotonation enthalpy (kJ/mol)
[CH2-]C(=O)OC=CC=NF	C	1455